## Conformers (computed, isolated molecules, atoms numbered as in the SMILES, hydrogens last, machine-learned potential, ±0.4 kJ/mol)

### CCc1ccccc1NC(=O)[C@H]1[C@@H](OC(F)(F)F)S[C@]1(C)Br

{"conformer": "1", "shape": "C1-C2-C3-C4 -98°; C7-C8-N9-C10 -19°; C8-N9-C10-O11 0°; N9-C10-C12-C13 10°; C12-C13-O14-C15 -170°; hydrogen bond N9-H···O14 2.01 Å", "delta_e_kj_per_mol": 0.00}
{"conformer": "2", "shape": "C1-C2-C3-C4 -99°; C7-C8-N9-C10 -6°; C8-N9-C10-O11 2°; N9-C10-C12-C13 -41°; C12-C13-O14-C15 -168°", "delta_e_kj_per_mol": 0.03}
{"conformer": "3", "shape": "C1-C2-C3-C4 -96°; C7-C8-N9-C10 -16°; C8-N9-C10-O11 3°; N9-C10-C12-C13 -160°; C12-C13-O14-C15 -164°", "delta_e_kj_per_mol": 1.64}
{"conformer": "4", "shape": "C1-C2-C3-C4 99°; C7-C8-N9-C10 8°; C8-N9-C10-O11 2°; N9-C10-C12-C13 -19°; C12-C13-O14-C15 -91°; hydrogen bond N9-H···O14 2.06 Å", "delta_e_kj_per_mol": 3.64}
{"conformer": "5", "shape": "C1-C2-C3-C4 0°; C7-C8-N9-C10 -4°; C8-N9-C10-O11 0°; N9-C10-C12-C13 -157°; C12-C13-O14-C15 -162°", "delta_e_kj_per_mol": 4.14}

### OCB[C@H]1CO1

{"conformer": "1", "shape": "H7-O1-C2-B3 -23°; O1-C2-B3-C4 4°; C2-B3-C4-C5 -54°; hydrogen bond O1-H···O6 1.96 Å", "delta_e_kj_per_mol": 0.00}
{"conformer": "2", "shape": "H7-O1-C2-B3 180°; O1-C2-B3-C4 1°; C2-B3-C4-C5 127°", "delta_e_kj_per_mol": 8.75}
{"conformer": "3", "shape": "H7-O1-C2-B3 177°; O1-C2-B3-C4 170°; C2-B3-C4-C5 -62°", "delta_e_kj_per_mol": 11.22}
{"conformer": "4", "shape": "H7-O1-C2-B3 21°; O1-C2-B3-C4 166°; C2-B3-C4-C5 -61°", "delta_e_kj_per_mol": 13.01}
{"conformer": "5", "shape": "H7-O1-C2-B3 -178°; O1-C2-B3-C4 -170°; C2-B3-C4-C5 134°", "delta_e_kj_per_mol": 15.46}

13
OCB[C@H]1CO1 conformer 1, 0.00 kJ/mol
O 0.01 -1.42 -1.36
C 0.93 -1.31 -0.29
B 0.70 -0.23 0.81
C -0.53 0.70 0.85
C -0.82 1.49 -0.38
O -1.65 0.41 -0.03
H -0.82 -1.04 -1.06
H 1.93 -1.17 -0.71
H 1.02 -2.28 0.25
H 1.54 -0.11 1.65
H -0.85 1.17 1.77
H -1.26 2.47 -0.26
H -0.21 1.33 -1.26

13
OCB[C@H]1CO1 conformer 2, 8.75 kJ/mol
O 0.13 1.71 -1.32
C 0.32 1.67 0.09
B -0.10 0.31 0.71
C -0.64 -0.85 -0.14
C 0.05 -2.16 0.05
O -1.24 -1.98 0.56
H 0.40 2.57 -1.65
H -0.25 2.46 0.59
H 1.37 1.87 0.36
H 0.05 0.15 1.88
H -1.05 -0.70 -1.13
H 0.13 -2.81 -0.81
H 0.83 -2.25 0.80

13
OCB[C@H]1CO1 conformer 3, 11.22 kJ/mol
O -1.06 -0.27 2.42
C -0.53 0.34 1.25
B 0.55 -0.54 0.55
C 1.05 -0.13 -0.86
C 0.05 -0.12 -1.95
O 0.53 1.09 -1.44
H -1.68 0.33 2.82
H -0.04 1.29 1.47
H -1.32 0.60 0.53
H 1.00 -1.51 1.07
H 2.06 -0.35 -1.18
H 0.39 -0.38 -2.95
H -0.99 -0.35 -1.73

13
OCB[C@H]1CO1 conformer 4, 13.01 kJ/mol
O -1.74 -1.47 -1.45
C -0.50 -1.00 -0.92
B -0.41 0.50 -0.55
C 0.76 1.01 0.32
C 0.87 0.43 1.68
O 1.79 0.05 0.69
H -2.22 -0.72 -1.80
H -0.24 -1.64 -0.07
H 0.32 -1.18 -1.64
H -1.23 1.28 -0.93
H 1.15 2.02 0.23
H 1.27 1.06 2.47
H 0.18 -0.34 1.99

### COc1cccc(C(=O)O[C@H](OC)[C@H](CB(O)O)c2nn[nH]n2)c1

{"conformer": "1", "shape": "C1-O2-C3-C4 -1°; C6-C7-C8-O9 2°; C7-C8-O10-C11 178°; C8-O10-C11-O12 -141°; O10-C11-O12-C13 70°; hydrogen bond O18-H···N20 2.07 Å", "delta_e_kj_per_mol": 0.00}
{"conformer": "2", "shape": "C1-O2-C3-C4 0°; C6-C7-C8-O9 -3°; C7-C8-O10-C11 -170°; C8-O10-C11-O12 -104°; O10-C11-O12-C13 75°; hydrogen bond O18-H···N20 1.92 Å", "delta_e_kj_per_mol": 6.20}
{"conformer": "3", "shape": "C1-O2-C3-C4 -174°; C6-C7-C8-O9 -10°; C7-C8-O10-C11 175°; C8-O10-C11-O12 -103°; O10-C11-O12-C13 77°", "delta_e_kj_per_mol": 17.73}
{"conformer": "4", "shape": "C1-O2-C3-C4 3°; C6-C7-C8-O9 -14°; C7-C8-O10-C11 -173°; C8-O10-C11-O12 -110°; O10-C11-O12-C13 69°", "delta_e_kj_per_mol": 18.07}
{"conformer": "5", "shape": "C1-O2-C3-C4 -1°; C6-C7-C8-O9 -2°; C7-C8-O10-C11 176°; C8-O10-C11-O12 -138°; O10-C11-O12-C13 79°", "delta_e_kj_per_mol": 22.87}

### COc1cccc(C(=O)O[C@H](OC)[C@@H](CB(O)O)c2nn[nH]n2)c1

{"conformer": "1", "shape": "C1-O2-C3-C4 -179°; C6-C7-C8-O9 12°; C7-C8-O10-C11 -160°; C8-O10-C11-O12 -111°; O10-C11-O12-C13 74°; hydrogen bond O18-H···N20 2.01 Å", "delta_e_kj_per_mol": 0.00}
{"conformer": "2", "shape": "C1-O2-C3-C4 179°; C6-C7-C8-O9 8°; C7-C8-O10-C11 -168°; C8-O10-C11-O12 -105°; O10-C11-O12-C13 74°; hydrogen bond O17-H···O12 1.81 Å", "delta_e_kj_per_mol": 4.01}
{"conformer": "3", "shape": "C1-O2-C3-C4 -2°; C6-C7-C8-O9 -2°; C7-C8-O10-C11 178°; C8-O10-C11-O12 -79°; O10-C11-O12-C13 113°; hydrogen bond O17-H···O12 2.10 Å", "delta_e_kj_per_mol": 13.73}
{"conformer": "4", "shape": "C1-O2-C3-C4 180°; C6-C7-C8-O9 -174°; C7-C8-O10-C11 -173°; C8-O10-C11-O12 -109°; O10-C11-O12-C13 72°; hydrogen bond O17-H···N20 2.17 Å", "delta_e_kj_per_mol": 17.36}
{"conformer": "5", "shape": "C1-O2-C3-C4 0°; C6-C7-C8-O9 -179°; C7-C8-O10-C11 -180°; C8-O10-C11-O12 -143°; O10-C11-O12-C13 74°", "delta_e_kj_per_mol": 27.64}